Tautomers, calculated (isolated molecules, 298.15 K, machine-learned potential, ±0.02 eV)

tautomer A,tautomer B,ΔH (A to B) (eV),ΔG (A to B) (eV),B at equilibrium (%)
COCC(=O)CNC(C)=O,COCC(O)=CN=C(C)O,0.742,0.790,<1
COCC(=O)CNC(C)=O,COCC(=O)CN=C(C)O,0.620,0.711,<1
COCC(=O)CNC(C)=O,COC=C(O)CNC(C)=O,0.359,0.373,<1
COCC(=O)CNC(C)=O,C=C(O)NCC(O)=COC,1.442,1.497,<1